Calculated proton affinities (isolated molecules, 298.15 K, ±1.9 kJ/mol)

CC(=O)C=CCF:

ion formed: atom, proton affinity (kJ/mol)
CC(=[OH+])C=CCF: O, 839

OCCc1ccsc1:

[OH2+]CCc1ccsc1: O, 814

NC(=O)C1(NO)CC1O:

NC(=[OH+])C1(NO)CC1O: O, 907
NC(=O)C1([NH2+]O)CC1O: N, 885

NC1COC(Cl)C1:

[NH3+]C1COC(Cl)C1: N, 907
NC1C[OH+]C(Cl)C1: O, 806